## Computed conformers (gas phase, atoms numbered as in the SMILES, hydrogens last, machine-learned potential, ±0.4 kJ/mol)

### C[C@](C/C=N/O)(C(N)=O)c1cc(C(N)=O)cc(C(F)(F)F)c1S

| conformer | shape | relative energy (kJ/mol) |
| --- | --- | --- |
| 1 | C1-C2-C3-C4 77°; C2-C3-C4-N5 -104°; C4-N5-O6-H30 179°; C1-C2-C7-N8 -79°; C2-C7-N8-H31 -176° | 0.0 |
| 2 | C1-C2-C3-C4 -38°; C2-C3-C4-N5 -106°; C4-N5-O6-H30 178°; C1-C2-C7-N8 94°; C2-C7-N8-H31 8°; hydrogen bond N8-H···N5 2.10 Å | 6.5 |
| 3 | C1-C2-C3-C4 -177°; C2-C3-C4-N5 109°; C4-N5-O6-H30 -177°; C1-C2-C7-N8 98°; C2-C7-N8-H31 177°; hydrogen bond N8-H···N5 2.24 Å | 7.4 |
| 4 | C1-C2-C3-C4 72°; C2-C3-C4-N5 -111°; C4-N5-O6-H30 -179°; C1-C2-C7-N8 91°; C2-C7-N8-H31 26° | 9.8 |
| 5 | C1-C2-C3-C4 -66°; C2-C3-C4-N5 111°; C4-N5-O6-H30 -178°; C1-C2-C7-N8 17°; C2-C7-N8-H31 -175° | 10.3 |

### C[C@](C/C=N\O)(C(N)=O)c1cc(C(N)=O)cc(C(F)(F)F)c1S

| conformer | shape | relative energy (kJ/mol) |
| --- | --- | --- |
| 1 | C1-C2-C3-C4 -175°; C2-C3-C4-N5 -130°; C4-N5-O6-H30 -169°; C1-C2-C7-N8 -158°; C2-C7-N8-H31 21°; hydrogen bond N14-H···O6 2.26 Å | 0.0 |
| 2 | C1-C2-C3-C4 175°; C2-C3-C4-N5 -139°; C4-N5-O6-H30 -178°; C1-C2-C7-N8 22°; C2-C7-N8-H31 -176° | 1.2 |
| 3 | C1-C2-C3-C4 69°; C2-C3-C4-N5 -104°; C4-N5-O6-H30 -178°; C1-C2-C7-N8 -74°; C2-C7-N8-H31 -179° | 2.6 |
| 4 | C1-C2-C3-C4 175°; C2-C3-C4-N5 -154°; C4-N5-O6-H30 176°; C1-C2-C7-N8 25°; C2-C7-N8-H31 -24° | 7.3 |
| 5 | C1-C2-C3-C4 -68°; C2-C3-C4-N5 -123°; C4-N5-O6-H30 -179°; C1-C2-C7-N8 -174°; C2-C7-N8-H31 -172° | 8.7 |

### C#Cc1cccc(COC)c1

| conformer | shape | relative energy (kJ/mol) |
| --- | --- | --- |
| 1 | C6-C7-C8-O9 -47°; C7-C8-O9-C10 -69° | 0.0 |
| 2 | C6-C7-C8-O9 -134°; C7-C8-O9-C10 69° | 0.5 |
| 3 | C6-C7-C8-O9 -35°; C7-C8-O9-C10 179° | 2.2 |
| 4 | C6-C7-C8-O9 142°; C7-C8-O9-C10 177° | 2.8 |

### NC(=O)N(C(=O)COCc1cnc2ccccc2n1)c1nnno1

| conformer | shape | relative energy (kJ/mol) |
| --- | --- | --- |
| 1 | H25-N1-C2-O3 9°; N1-C2-N4-C5 -164°; C2-N4-C5-O6 -135°; N4-C5-C7-O8 23°; C5-C7-O8-C9 67°; hydrogen bond N1-H···N21 1.97 Å | 0.0 |
| 2 | H25-N1-C2-O3 -166°; N1-C2-N4-C5 165°; C2-N4-C5-O6 153°; N4-C5-C7-O8 -153°; C5-C7-O8-C9 90°; hydrogen bond N1-H···N21 1.89 Å | 0.5 |
| 3 | H25-N1-C2-O3 -168°; N1-C2-N4-C5 165°; C2-N4-C5-O6 133°; N4-C5-C7-O8 -33°; C5-C7-O8-C9 159°; hydrogen bond N1-H···N21 1.96 Å | 2.6 |
| 4 | H25-N1-C2-O3 7°; N1-C2-N4-C5 -170°; C2-N4-C5-O6 -140°; N4-C5-C7-O8 138°; C5-C7-O8-C9 -59°; hydrogen bond N1-H···N21 1.92 Å | 4.0 |
| 5 | H25-N1-C2-O3 165°; N1-C2-N4-C5 177°; C2-N4-C5-O6 -146°; N4-C5-C7-O8 158°; C5-C7-O8-C9 -70°; hydrogen bond N1-H···N21 1.94 Å | 16.5 |

### C[C@H]1CCC[C@H](Cc2ccccc2)N1

| conformer | shape | relative energy (kJ/mol) |
| --- | --- | --- |
| 1 | C5-C6-C7-C8 -179°; C6-C7-C8-C9 -73°; C1 on C2 equatorial; C7 on C6 axial | 0.0 |
| 2 | C5-C6-C7-C8 64°; C6-C7-C8-C9 -105°; C1 on C2 equatorial; C7 on C6 axial | 4.5 |
| 3 | C5-C6-C7-C8 175°; C6-C7-C8-C9 -76° | 18.8 |
| 4 | C5-C6-C7-C8 -61°; C6-C7-C8-C9 89°; C1 on C2 equatorial; C7 on C6 axial | 19.0 |
| 5 | C5-C6-C7-C8 -64°; C6-C7-C8-C9 -92°; C1 on C2 equatorial; C7 on C6 axial | 19.0 |

### C[C@H]1CCC[C@@H](Cc2ccccc2)N1

| conformer | shape | relative energy (kJ/mol) |
| --- | --- | --- |
| 1 | C5-C6-C7-C8 -178°; C6-C7-C8-C9 76°; C1 on C2 equatorial; C7 on C6 equatorial | 0.0 |
| 2 | C5-C6-C7-C8 -65°; C6-C7-C8-C9 106°; C1 on C2 equatorial; C7 on C6 equatorial | 4.7 |
| 3 | C5-C6-C7-C8 64°; C6-C7-C8-C9 -92°; C1 on C2 equatorial; C7 on C6 equatorial | 7.6 |
| 4 | C5-C6-C7-C8 -64°; C6-C7-C8-C9 -73°; C1 on C2 equatorial; C7 on C6 equatorial | 9.2 |
| 5 | C5-C6-C7-C8 50°; C6-C7-C8-C9 74°; C1 on C2 equatorial; C7 on C6 equatorial | 9.7 |